# Computed reaction enthalpies from bond strengths (gas phase, 298.15 K, bond dissociation enthalpies in kcal/mol, ±0.6 kcal/mol)

O=[N+]([O-])c1ccc(C(CO)CO)cc1 + hydrogen bromide, Br → OCBr + O=[N+]([O-])c1ccc(CCO)cc1: ΔH 4.7 kcal/mol
  broken: C-C in O=[N+]([O-])c1ccc(C(CO)CO)cc1 75.3, Br-H in hydrogen bromide, Br 87.2
  formed: C-Br in OCBr 68.7, C-H in O=[N+]([O-])c1ccc(CCO)cc1 89.1